Enthalpies of isomers, calculated (isolated molecules, 298.15 K, ±0.2 kcal/mol)

C11H16N2:

isomer: enthalpy above the lowest of these (kcal/mol)
C/C=C/N(C)Cc1ccc(N)cc1: 0.0
C/C=C\N(C)Cc1ccc(N)cc1: 3.4

C6H11F2OPS2:

C[P@](CC(F)F)[C@@]1(O)CCSS1: 0.0
C[P@](CC(F)F)[C@]1(O)CCSS1: 0.0